Enthalpies of isomers, computed (gas phase, 298.15 K)

**C9H11ClO (±0.2 kcal/mol)**

isomer	ΔH relative to the lowest isomer listed (kcal/mol)
Cl[C@H]1CC[C@H](c2ccco2)C1	0.0
Cl[C@H]1CC[C@@H](c2ccco2)C1	1.3

**C12H19BrF2N4O (±0.3 kcal/mol)**

isomer	ΔH relative to the lowest isomer listed (kcal/mol)
NC(=O)C1(/C=N/[C@H]2[C@H](Br)NCN2C(F)F)CCCCC1	0.0
NC(=O)C1(/C=N/[C@H]2[C@@H](Br)NCN2C(F)F)CCCCC1	0.3
NC(=O)C1(/C=N\[C@H]2[C@H](Br)NCN2C(F)F)CCCCC1	7.8
NC(=O)C1(/C=N\[C@H]2[C@@H](Br)NCN2C(F)F)CCCCC1	9.7

**C5H9FO3S (±0.2 kcal/mol)**

isomer	ΔH relative to the lowest isomer listed (kcal/mol)
CS(=O)(=O)[C@H]1C[C@H](F)CO1	0.0
CS(=O)(=O)[C@H]1C[C@@H](F)CO1	2.9

**C16H16FN3O3S (±0.3 kcal/mol)**

isomer	ΔH relative to the lowest isomer listed (kcal/mol)
C#Cc1nc([C@H](C)F)[nH]c1O[C@H](N)S(=O)(=O)c1cccc2c1CC2	0.0
C#Cc1nc([C@H](C)F)[nH]c1O[C@@H](N)S(=O)(=O)c1cccc2c1CC2	1.8

**C6H10O3Si (±0.5 kcal/mol)**

isomer	ΔH relative to the lowest isomer listed (kcal/mol)
CC(=O)[C@H]1COC(=O)[C@@H]1[SiH3]	0.0
CC(=O)[C@H]1C(=O)OC[C@H]1[SiH3]	0.1

**C11H18FN5O3 (±0.3 kcal/mol)**

isomer	ΔH relative to the lowest isomer listed (kcal/mol)
CC[C@H](c1nc(F)nnc1CO)[C@H]1C[C@@H](NN)O[C@H]1O	0.0
CC[C@H](c1nc(F)nnc1CO)[C@H]1C[C@H](NN)O[C@@H]1O	3.0
CC[C@H](c1nc(F)nnc1CO)[C@@H]1C[C@H](NN)O[C@H]1O	4.2
CC[C@H](c1nc(F)nnc1CO)[C@H]1C[C@@H](NN)O[C@@H]1O	7.0

**C15H21NO3 (±0.3 kcal/mol)**

isomer	ΔH relative to the lowest isomer listed (kcal/mol)
C[C@H]1CC[C@@H](Oc2cc(C(N)=O)cc([C@H](C)O)c2)C1	0.0
C[C@H]1CC[C@H](Oc2cc(C(N)=O)cc([C@H](C)O)c2)C1	0.1
C[C@H]1CC[C@H](Oc2cc(C(N)=O)cc([C@@H](C)O)c2)C1	0.1
C[C@H]1CC[C@@H](Oc2cc(C(N)=O)cc([C@@H](C)O)c2)C1	0.1

**C10H11ClN6O5 (±0.9 kcal/mol)**

isomer	ΔH relative to the lowest isomer listed (kcal/mol)
CC(C)[C@H](Cl)c1nc(NO)nn1C(=O)c1onnc1C(=O)O	0.0
N#Cc1noc(Cl)c1Oc1nnnn1[C@H](CCO)OCCO	40.7